Calculated reaction enthalpies from bond strengths (gas phase, 298.15 K, bond dissociation enthalpies in kcal/mol, ±0.5 kcal/mol):

C1CC2COC2C1 + chlorine (ClCl) → ClC1CC2COC2C1 + hydrogen chloride (Cl)
Broken: C-H in C1CC2COC2C1 99.5, Cl-Cl in chlorine (ClCl) 57.8
Formed: C-Cl in ClC1CC2COC2C1 84.9, H-Cl in hydrogen chloride (Cl) 103.0
ΔH = 157.3 - 187.9 = -30.6 kcal/mol